Acidities of NC(=O)C1CC(=O)N(C=O)C1, calculated (gas phase, 298.15 K, from a machine-learned potential, ±0.02 eV)

| ion formed | atom | deprotonation enthalpy (eV) |
| --- | --- | --- |
| [NH-]C(=O)C1CC(=O)N(C=O)C1 | N | 14.929 |
| NC(=O)C1[CH-]C(=O)N(C=O)C1 | C | 14.990 |
| NC(=O)[C-]1CC(=O)N(C=O)C1 | C | 15.509 |